Tautomers (computed, gas phase, 298.15 K, from a machine-learned potential, ±2 kJ/mol)

| tautomer A | tautomer B | ΔH (A to B) (kJ/mol) | ΔG (A to B) (kJ/mol) |
| --- | --- | --- | --- |
| O=C(CC=C(O)F)c1ccc(C(F)(F)F)cc1 | O=C(F)CCC(=O)c1ccc(C(F)(F)F)cc1 | -89.9 | -93.3 |
| O=C(F)CC=C(O)c1ccc(C(F)(F)F)cc1 | O=C(F)CCC(=O)c1ccc(C(F)(F)F)cc1 | -44.4 | -45.5 |
| OC(F)=CC=C(O)c1ccc(C(F)(F)F)cc1 | O=C(F)CCC(=O)c1ccc(C(F)(F)F)cc1 | -120.6 | -123.5 |
| O=C(C=CC(O)C(=O)O)c1ccc(Cl)cc1 | O=C(O)C(=O)CCC(=O)c1ccc(Cl)cc1 | -37.2 | -40.9 |
| O=C(O)C(O)=CCC(=O)c1ccc(Cl)cc1 | O=C(O)C(=O)CCC(=O)c1ccc(Cl)cc1 | -18.7 | -16.9 |
| O=C(O)C(=O)CC=C(O)c1ccc(Cl)cc1 | O=C(O)C(=O)CCC(=O)c1ccc(Cl)cc1 | -44.9 | -45.5 |
| O=C(O)C(O)=CC=C(O)c1ccc(Cl)cc1 | O=C(O)C(=O)CCC(=O)c1ccc(Cl)cc1 | -33.8 | -35.8 |
| OC(O)=CC=C(O)Cl | O=C(O)CCC(=O)Cl | -164.1 | -164.9 |
| O=C(O)CC=C(O)Cl | O=C(O)CCC(=O)Cl | -81.1 | -83.1 |
| O=C(Cl)CC=C(O)O | O=C(O)CCC(=O)Cl | -101.9 | -104.0 |
| OC(S)=CC=C(O)c1ccco1 | O=C(S)CCC(=O)c1ccco1 | -96.6 | -96.8 |
| OC(=S)CC=C(O)c1ccco1 | O=C(S)CCC(=O)c1ccco1 | -62.9 | -65.2 |
| O=C(CC=C(O)S)c1ccco1 | O=C(S)CCC(=O)c1ccco1 | -64.0 | -66.1 |
| O=C(CCC(O)=S)c1ccco1 | O=C(S)CCC(=O)c1ccco1 | -23.0 | -22.1 |
| O=C([SiH3])CC=C(O)c1ccc(Cl)cc1 | O=C([SiH3])CCC(=O)c1ccc(Cl)cc1 | -37.8 | -37.7 |
| OC([SiH3])=CC=C(O)c1ccc(Cl)cc1 | O=C([SiH3])CCC(=O)c1ccc(Cl)cc1 | -43.6 | -44.4 |
| O=C(CC=C(O)[SiH3])c1ccc(Cl)cc1 | O=C([SiH3])CCC(=O)c1ccc(Cl)cc1 | -14.8 | -16.9 |
| O=CC(=O)CC=C(O)C(=O)O | O=CC(=O)CCC(=O)C(=O)O | -18.3 | -17.3 |
| O=CC(O)C=CC(=O)C(=O)O | O=CC(=O)CCC(=O)C(=O)O | -43.2 | -44.8 |
| O=CC(O)=CCC(=O)C(=O)O | O=CC(=O)CCC(=O)C(=O)O | -15.1 | -14.4 |
| O=CC(=O)C=CC(O)C(=O)O | O=CC(=O)CCC(=O)C(=O)O | -44.7 | -49.2 |